## Vibrations of C/C=N/C(=O)CCF, C5H8FNO, computed (gas phase, harmonic)

Frequencies (harmonic, cm-1): 45, 64, 114, 159, 185, 209, 262, 359, 450, 521, 601, 658, 804, 893, 906, 943, 1001, 1065, 1100, 1102, 1170, 1221, 1266, 1280, 1370, 1394, 1419, 1429, 1455, 1480, 1486, 1520, 1714, 1773, 3042, 3056, 3064, 3077, 3108, 3126, 3141, 3158
Zero-point energy: 3.483 eV
Entropy at 298.15 K (vibrations below 60 cm^-1 counted as 60): 393.0 J/(mol K)
Rotational constants (GHz): 2.686, 1.463, 1.106